Calculated proton affinity by substituent (gas phase, 298.15 K, ±0.5 kcal/mol):

| substituent | molecule | product | proton affinity (kcal/mol) |
| --- | --- | --- | --- |
| nitro | CSc1nc([N+](=O)[O-])c[nH]1 | CSc1[nH]cc([N+](=O)[O-])[nH+]1 | 213.5 |
| carbamoyl | CSc1nc(C(N)=O)c[nH]1 | CSc1[nH]cc(C(N)=O)[nH+]1 | 224.6 |
| ethynyl | C#Cc1c[nH]c(SC)n1 | C#Cc1c[nH]c(SC)[nH+]1 | 226.6 |
| methylthio | CSc1c[nH]c(SC)n1 | CSc1c[nH]c(SC)[nH+]1 | 228.4 |
| cyclopropyl | CSc1nc(C2CC2)c[nH]1 | CSc1[nH]cc(C2CC2)[nH+]1 | 231.4 |
| isopropyl | CSc1nc(C(C)C)c[nH]1 | CSc1[nH]cc(C(C)C)[nH+]1 | 232.4 |
| benzyl | CSc1nc(Cc2ccccc2)c[nH]1 | CSc1[nH]cc(Cc2ccccc2)[nH+]1 | 233.8 |
| aminomethyl | CSc1nc(CN)c[nH]1 | CSc1[nH]cc(CN)[nH+]1 | 234.9 |